Conformers, calculated (gas phase, atoms numbered as in the SMILES, hydrogens last, ±0.4 kJ/mol):

**C=CS(=O)(=O)CCCF**

conformer: shape, energy above the lowest (kJ/mol)
1: C1-C2-S3-O4 0°; C2-S3-C6-C7 69°; S3-C6-C7-C8 180°; C6-C7-C8-F9 61°, 0.00
2: C1-C2-S3-O4 2°; C2-S3-C6-C7 -176°; S3-C6-C7-C8 -178°; C6-C7-C8-F9 -59°, 0.87
3: C1-C2-S3-O4 132°; C2-S3-C6-C7 -177°; S3-C6-C7-C8 82°; C6-C7-C8-F9 62°, 1.26
4: C1-C2-S3-O4 0°; C2-S3-C6-C7 71°; S3-C6-C7-C8 84°; C6-C7-C8-F9 64°, 1.85
5: C1-C2-S3-O4 1°; C2-S3-C6-C7 68°; S3-C6-C7-C8 78°; C6-C7-C8-F9 174°, 5.07

**CC(=O)CCC(=O)/N=C/P(C)C**

1: C1-C2-C4-C5 175°; C2-C4-C5-C6 -62°; C4-C5-C6-O7 -32°; C5-C6-N8-C9 -124°; N8-C9-P10-C11 -23°, 0.00
2: C1-C2-C4-C5 172°; C2-C4-C5-C6 -61°; C4-C5-C6-O7 -32°; C5-C6-N8-C9 -125°; N8-C9-P10-C11 -24°, 0.06
3: C1-C2-C4-C5 -175°; C2-C4-C5-C6 63°; C4-C5-C6-O7 30°; C5-C6-N8-C9 127°; N8-C9-P10-C11 126°, 0.07
4: C1-C2-C4-C5 -174°; C2-C4-C5-C6 61°; C4-C5-C6-O7 32°; C5-C6-N8-C9 116°; N8-C9-P10-C11 -26°, 0.30
5: C1-C2-C4-C5 -148°; C2-C4-C5-C6 68°; C4-C5-C6-O7 -4°; C5-C6-N8-C9 -138°; N8-C9-P10-C11 28°, 4.35